# Electron affinities of radicals, calculated (isolated molecules, 298.15 K, ±2 kJ/mol)

radical	anion	electron affinity (kJ/mol)
COCC=C(C)c1ccc([NH])cc1	COCC=C(C)c1ccc([NH-])cc1	181.7
[O]C(CCO)CON=O	O=NOCC([O-])CCO	302.0
[O]CCC(O)CON=O	O=NOCC(O)CC[O-]	278.0
[NH]Cc1c[nH]cn1	[NH-]Cc1c[nH]cn1	71.5
NCC1=C[N]C=N1	NCc1c[n-]cn1	256.8
CC(C)C1=CC=C(C(C)(C)C)[N]1	CC(C)c1ccc(C(C)(C)C)[n-]1	201.4
[CH2]C(=O)c1cc(SC)no1	[CH2-]C(=O)c1cc(SC)no1	236.8